**Enthalpies of isomers, calculated (isolated molecules, 298.15 K)**

**C11H15O2P (±1 kJ/mol)**

isomer,ΔH relative to the lowest isomer listed (kJ/mol)
CP(C)CO/C=C/Oc1ccccc1,1
CP(C)CO/C=C\Oc1ccccc1,0

**C6H10N2OS2 (±0.9 kJ/mol)**

isomer,ΔH relative to the lowest isomer listed (kJ/mol)
CC(=O)N[C@@H]1N[C@@H]2SC[C@@H]2S1,0
CC(=O)N[C@@H]1N[C@H]2SC[C@H]2S1,8
CC(=O)N[C@@H]1N[C@@H]2SC[C@H]2S1,90
CC(=O)N[C@@H]1N[C@H]2SC[C@@H]2S1,96

**C8H11ClO2 (±0.9 kJ/mol)**

isomer,ΔH relative to the lowest isomer listed (kJ/mol)
COC(=O)/C=C(\CCl)C1CC1,0
COC(=O)/C=C(/CCl)C1CC1,1

**C7H16N2O (±0.8 kJ/mol)**

isomer,ΔH relative to the lowest isomer listed (kJ/mol)
NC[C@@H]1CCC[C@H](CN)O1,0
NC[C@@H]1CCC[C@@H](CN)O1,10

**C6H9F3N2O2 (±2 kJ/mol)**

isomer,ΔH relative to the lowest isomer listed (kJ/mol)
NC(=O)[C@@H]1CN[C@H](C(F)(F)F)OC1,0
C=C(NO)[C@@H]1NC[C@@H](C(F)(F)F)O1,255

**C6H6N2O3 (±2 kJ/mol)**

isomer,ΔH relative to the lowest isomer listed (kJ/mol)
C=Cc1cc([N+](=O)[O-])c(N)o1,392
CC(=O)Oc1cc(C=O)[nH]n1,113
O=C(O)c1cc([C@@H]2CO2)[nH]n1,172
COC(=O)c1cc(C=O)n[nH]1,109
CC(=O)c1cc(C(N)=O)no1,144
NC(=O)c1cc([C@@H]2CO2)on1,266
CC(=O)c1cc(C(=O)O)n[nH]1,40
NC(=O)c1cocc1C(N)=O,1
C=C(C)c1cc([N+](=O)[O-])no1,525
COC(=O)c1cc(C=O)[nH]n1,117
CC(=O)Nc1cc(C=O)no1,184
NC(=O)c1ccc(C(N)=O)o1,0